Enthalpies of homolysis (computed, gas phase, 298.15 K, some bonds left out, ±1.9 kJ/mol)

OC#CCC1CCC1

| bond | radicals formed | enthalpy of homolysis (kJ/mol) |
| --- | --- | --- |
| C-O | hydroxyl radical ([OH]) + [C]#CCC1CCC1 | 503 |
| C-C | [C]#CO + [CH2]C1CCC1 | 490 |
| C-C | [CH2]C#CO + [CH]1CCC1 | 332 |
| O-H | [O]C#CCC1CCC1 + hydrogen atom ([H]) | 297 |
| C-H | OC#C[CH]C1CCC1 + hydrogen atom ([H]) | 369 |
| C-H | OC#CC[C]1CCC1 + hydrogen atom ([H]) | 416 |
| C-H | OC#CCC1[CH]CC1 + hydrogen atom ([H]) | 420 |
| C-H | OC#CCC1C[CH]C1 + hydrogen atom ([H]) | 419 |

CCN1CC(SC)CC1=O

| bond | radicals formed | enthalpy of homolysis (kJ/mol) |
| --- | --- | --- |
| C-C | methyl radical ([CH3]) + [CH2]N1CC(SC)CC1=O | 346 |
| C-N | ethyl radical ([CH2]C) + CSC1C[N]C(=O)C1 | 394 |
| C-S | CCN1C[CH]CC1=O + C[S] | 295 |
| C-S | CCN1CC([S])CC1=O + methyl radical ([CH3]) | 311 |
| C-H | [CH2]CN1CC(SC)CC1=O + hydrogen atom ([H]) | 427 |
| C-H | C[CH]N1CC(SC)CC1=O + hydrogen atom ([H]) | 388 |
| C-H | CCN1[CH]C(SC)CC1=O + hydrogen atom ([H]) | 379 |
| C-H | CCN1C[C](SC)CC1=O + hydrogen atom ([H]) | 383 |
| C-H | [CH2]SC1CC(=O)N(CC)C1 + hydrogen atom ([H]) | 393 |
| C-H | CCN1CC(SC)[CH]C1=O + hydrogen atom ([H]) | 393 |

N#Cc1cscc1Br

| bond | radicals formed | enthalpy of homolysis (kJ/mol) |
| --- | --- | --- |
| C-C | [C]#N + Brc1[c]csc1 | 568 |
| C-Br | N#Cc1[c]csc1 + bromine atom ([Br]) | 349 |
| C-H | N#Cc1[c]scc1Br + hydrogen atom ([H]) | 500 |
| C-H | N#Cc1cs[c]c1Br + hydrogen atom ([H]) | 502 |

CBC(=O)OC

| bond | radicals formed | enthalpy of homolysis (kJ/mol) |
| --- | --- | --- |
| C-B | methyl radical ([CH3]) + [BH]C(=O)OC | 435 |
| C-B | [BH]C + CO[C]=O | 422 |
| C-O | CB[C]=O + methoxy radical (C[O]) | 302 |
| C-H | [CH2]BC(=O)OC + hydrogen atom ([H]) | 398 |
| B-H | C[B]C(=O)OC + hydrogen atom ([H]) | 427 |
| C-H | [CH2]OC(=O)BC + hydrogen atom ([H]) | 416 |